Geometry and vibrations (computed, isolated molecules, Å, at the energy minimum)

C=C(NC)c1n[nH]c(/C(N)=C/[C@]2(N)CC[C@@H]3NCCC[C@@H]32)n1, C15H25N7

47
C=C(NC)c1n[nH]c(/C(N)=C/[C@]2(N)CC[C@@H]3NCCC[C@@H]32)n1 C15H25N7
H -1.325 -1.027 -1.483
N 2.464 -5.209 0.648
C 0.440 0.714 -0.705
C 0.340 -0.608 -0.452
C 2.992 -6.541 0.506
H -1.353 4.661 -0.752
H 3.228 -6.959 1.486
H -3.445 1.832 1.920
H -3.155 2.559 -1.897
C 1.432 -1.344 0.188
H -0.686 2.819 1.076
C -1.883 1.738 -0.365
H -1.063 1.169 1.540
H -0.587 -2.366 -0.724
H 0.264 3.053 -2.557
H -1.750 4.346 -2.422
C 3.297 -4.199 1.080
H -4.086 4.231 1.710
H 5.055 -3.513 1.990
C -2.665 2.597 1.862
H -1.854 1.414 -2.983
H 0.514 3.304 -0.840
C -1.478 2.062 1.072
H 4.929 -5.354 1.788
C -1.489 3.864 -1.482
C -0.669 1.539 -1.299
H -2.509 0.843 -0.361
H -2.461 4.621 1.183
H -4.472 3.046 -0.208
H 3.905 -6.565 -0.099
H 1.366 1.216 -0.458
N 2.416 -0.801 0.923
H -2.368 2.835 2.884
N 1.596 -2.656 0.148
N -1.154 0.851 -2.516
N -0.778 -1.377 -0.707
N -3.627 3.602 -0.209
H 2.544 0.158 1.190
C 2.728 -2.857 0.884
N 3.260 -1.751 1.380
C -2.619 2.925 -1.018
C -0.222 2.993 -1.583
H 1.787 -4.909 -0.033
H -0.382 0.755 -3.167
H 2.241 -7.173 0.041
C 4.504 -4.374 1.647
C -3.223 3.837 1.175

Frequencies (harmonic, cm-1): 17, 31, 48, 62, 65, 100, 100, 111, 153, 163, 184, 215, 228, 233, 259, 282, 303, 311, 321, 328, 340, 381, 402, 403, 448, 464, 489, 497, 512, 521, 548, 551, 585, 604, 629, 634, 670, 701, 719, 732, 737, 761, 776, 780, 792, 803, 808, 814, 862, 874, 891, 914, 940, 952, 954, 994, 1004, 1011, 1020, 1046, 1054, 1065, 1079, 1109, 1119, 1134, 1144, 1152, 1170, 1175, 1178, 1192, 1195, 1227, 1236, 1258, 1266, 1271, 1279, 1296, 1304, 1316, 1326, 1326, 1346, 1360, 1374, 1385, 1386, 1394, 1424, 1429, 1437, 1468, 1473, 1486, 1487, 1490, 1493, 1500, 1505, 1506, 1517, 1532, 1576, 1584, 1636, 1648, 1689, 1706, 2993, 3014, 3020, 3027, 3036, 3047, 3058, 3070, 3072, 3074, 3083, 3089, 3091, 3117, 3137, 3179, 3182, 3279, 3482, 3501, 3522, 3568, 3622, 3639, 3675
Zero-point energy: 257.8 kcal/mol
Entropy at 298.15 K (vibrations below 60 cm^-1 counted as 60): 622.1 J/(mol K)
Rotational constants (GHz): 0.769, 0.107, 0.105

C=C(NC)c1nc(Cl)nc(C(C)C)n1, C9H13ClN4

27
C=C(NC)c1nc(Cl)nc(C(C)C)n1 C9H13ClN4
C -0.828 -0.170 0.454
H 3.714 -1.122 -0.731
C 1.093 -0.332 -0.716
H -3.447 0.961 3.315
N -2.957 -0.097 1.553
H -0.898 2.448 0.754
H -4.464 1.301 1.909
C -3.918 0.515 2.432
H -4.632 -0.237 2.754
Cl -0.060 -3.888 0.076
C -1.759 1.974 1.191
H 2.082 1.377 -1.389
H 4.392 0.434 -1.232
C -1.889 0.635 1.098
H 3.111 0.320 -3.409
N 0.176 0.457 -0.168
H 2.410 -1.235 -2.943
C 0.034 -2.172 -0.029
C 2.249 0.302 -1.434
H 3.546 0.296 0.312
H -2.769 -1.079 1.666
C 2.280 -0.155 -2.890
H 1.358 0.107 -3.408
N 1.068 -1.677 -0.675
H -2.504 2.581 1.681
C 3.556 -0.044 -0.723
N -0.947 -1.499 0.552

Frequencies (harmonic, cm-1): 20, 51, 89, 109, 122, 154, 169, 176, 227, 228, 256, 261, 292, 302, 347, 378, 417, 470, 498, 501, 566, 628, 668, 693, 721, 768, 832, 858, 861, 887, 941, 944, 975, 983, 1002, 1097, 1131, 1134, 1156, 1184, 1193, 1203, 1258, 1308, 1346, 1356, 1399, 1400, 1421, 1433, 1454, 1472, 1493, 1495, 1499, 1510, 1523, 1526, 1550, 1558, 1596, 1670, 2996, 3040, 3041, 3070, 3082, 3118, 3120, 3126, 3131, 3142, 3185, 3288, 3623
Zero-point energy: 136.8 kcal/mol
Entropy at 298.15 K (vibrations below 60 cm^-1 counted as 60): 502.1 J/(mol K)
Rotational constants (GHz): 0.788, 0.412, 0.288

C=C(N[C@H]1CCC[C@@H]2CCCCC[C@H]2N1)N(O)C1(O)CCCCC1, C19H35N3O2

59
C=C(N[C@H]1CCC[C@@H]2CCCCC[C@H]2N1)N(O)C1(O)CCCCC1 C19H35N3O2
H -2.670 3.692 -2.759
H -0.870 -2.960 0.983
H -1.714 -0.513 -3.567
C 3.142 -0.759 1.496
C -0.653 0.888 -2.358
H 2.911 -0.683 -1.299
C 0.750 1.146 -1.785
H 0.144 3.712 0.444
H -1.059 0.875 4.114
C -2.074 3.004 -2.155
H -2.601 -2.220 2.595
H -2.881 -1.486 1.021
H -0.124 -0.113 -4.184
C -1.271 3.825 -1.151
C -0.246 3.046 -0.328
H -1.796 0.605 1.768
N 1.499 -2.467 2.123
H -0.724 2.214 0.196
C 0.157 -1.978 2.572
H -3.114 0.196 2.857
H -1.970 4.326 -0.478
H -0.628 -1.862 -1.732
C -1.262 2.097 -3.080
H 1.849 -1.086 -3.314
H -2.787 2.374 -1.614
C -0.121 -1.638 -2.675
O 2.273 -2.553 3.332
H 0.653 0.106 2.516
H 0.344 -3.015 4.166
H -0.483 2.668 -3.596
H 1.450 0.554 0.046
H -1.517 -0.785 4.467
C -2.127 -0.121 2.518
C -0.677 -0.342 -3.266
C 1.866 -0.995 -1.166
H 1.801 -2.631 -2.503
H 1.843 2.527 -0.591
C -1.144 -0.124 3.683
C -2.204 -1.502 1.876
H -1.932 1.732 -3.862
C 1.395 -1.619 -2.477
C 0.922 2.541 -1.181
H 1.481 1.066 -2.603
H -0.462 -1.260 0.650
H 3.719 -0.264 0.730
H -0.736 4.617 -1.684
H -1.285 0.661 -1.492
H -0.365 -2.450 -3.362
N 1.859 -2.012 -0.130
H 0.924 -0.649 4.081
C 0.235 -0.601 3.236
C -0.823 -1.956 1.409
N 1.020 0.125 -0.764
H 1.054 -2.616 -0.160
H 1.097 3.260 -1.984
H 3.376 -0.574 2.529
C 2.204 -1.661 1.170
O -0.326 -2.939 3.480
H 2.680 -3.419 3.244

Frequencies (harmonic, cm-1): 19, 27, 41, 64, 76, 104, 118, 125, 153, 176, 194, 209, 223, 233, 259, 265, 271, 284, 298, 308, 316, 332, 351, 367, 376, 384, 415, 418, 438, 444, 456, 476, 486, 505, 516, 524, 542, 555, 579, 585, 605, 664, 711, 726, 751, 784, 786, 798, 800, 818, 837, 843, 853, 862, 870, 871, 889, 906, 928, 932, 954, 957, 977, 992, 995, 1002, 1015, 1022, 1027, 1043, 1063, 1067, 1073, 1078, 1090, 1094, 1110, 1110, 1123, 1128, 1141, 1161, 1170, 1188, 1193, 1206, 1209, 1212, 1236, 1243, 1260, 1274, 1283, 1292, 1295, 1297, 1309, 1318, 1326, 1332, 1347, 1356, 1361, 1365, 1369, 1374, 1375, 1382, 1384, 1387, 1390, 1392, 1397, 1398, 1400, 1403, 1406, 1415, 1434, 1443, 1479, 1485, 1487, 1488, 1489, 1490, 1491, 1493, 1494, 1502, 1502, 1503, 1511, 1517, 1528, 1690, 2957, 2967, 2995, 3010, 3011, 3012, 3013, 3019, 3023, 3028, 3028, 3032, 3038, 3042, 3043, 3046, 3053, 3059, 3060, 3064, 3070, 3073, 3074, 3075, 3082, 3087, 3090, 3096, 3102, 3177, 3283, 3510, 3596, 3803, 3821
Zero-point energy: 337.4 kcal/mol
Entropy at 298.15 K (vibrations below 60 cm^-1 counted as 60): 649.6 J/(mol K)
Rotational constants (GHz): 0.344, 0.171, 0.147

C=C(NC[C@H]1CCN[C@H]2NCC[C@H]12)c1ccsc1, C14H21N3S

39
C=C(NC[C@H]1CCN[C@H]2NCC[C@H]12)c1ccsc1 C14H21N3S
H 2.308 2.023 -0.423
H 2.963 3.758 1.909
H 1.232 -4.432 0.422
H 0.090 3.476 -0.341
H 0.981 -5.262 -1.784
C 0.649 1.874 0.957
C 0.048 3.255 0.743
H 1.505 -0.579 0.172
H 0.306 -0.860 1.434
H -0.056 1.074 -0.887
C -0.003 -4.884 -2.015
H -2.165 2.628 -0.577
C 2.294 3.640 1.059
C 1.041 -3.371 0.416
C -0.129 0.827 0.182
C 2.118 2.147 0.644
H -1.665 0.629 1.666
H -0.676 -6.358 -3.498
H 2.798 1.487 1.179
C -2.129 2.362 0.490
N -0.279 -1.532 -0.436
H 0.803 4.065 2.398
H -0.480 -1.190 -1.365
H -3.146 2.411 0.876
H 2.709 4.217 0.234
H 0.538 1.662 2.028
H -1.665 4.246 1.134
C -1.800 -3.427 -1.934
H -2.220 0.264 0.038
H -2.455 -2.621 -1.649
C -1.594 0.941 0.620
N 0.957 4.177 1.401
H 1.559 -2.760 1.138
C -0.550 -3.698 -1.437
C -0.845 -5.470 -2.913
N -1.301 3.308 1.246
S -2.307 -4.595 -3.074
C 0.428 -0.572 0.386
C 0.137 -2.859 -0.440

Frequencies (harmonic, cm-1): 23, 34, 44, 74, 99, 108, 133, 157, 199, 203, 230, 261, 283, 348, 355, 399, 426, 444, 466, 479, 532, 543, 577, 588, 618, 636, 682, 686, 700, 710, 721, 794, 803, 814, 841, 851, 853, 871, 888, 900, 906, 933, 940, 951, 976, 985, 1014, 1025, 1036, 1085, 1095, 1104, 1108, 1130, 1140, 1151, 1157, 1174, 1198, 1209, 1224, 1237, 1241, 1272, 1283, 1289, 1306, 1316, 1330, 1341, 1349, 1358, 1369, 1384, 1393, 1419, 1420, 1429, 1448, 1456, 1459, 1477, 1487, 1500, 1511, 1517, 1520, 1522, 1568, 1678, 2886, 2943, 2970, 2975, 3006, 3034, 3043, 3046, 3066, 3090, 3094, 3102, 3122, 3177, 3223, 3249, 3256, 3268, 3488, 3516, 3560
Zero-point energy: 212.9 kcal/mol
Entropy at 298.15 K (vibrations below 60 cm^-1 counted as 60): 545.5 J/(mol K)
Rotational constants (GHz): 0.945, 0.141, 0.129